Conformers (calculated, isolated molecules, atoms numbered as in the SMILES, hydrogens last, machine-learned potential, ±0.004 eV)

CC(C)(C)[C@H]1N(CC#N)[C@@H](CO)CC[C@]1(S)C(C)(C)Cl

conformer: shape | energy above the lowest (eV)
- 1: C1-C2-C5-N6 -94°; C5-N6-C7-C8 -137°; N6-C10-C11-O12 -65°; C10-C11-O12-H36 84°; C14-C15-S16-H41 -21°; C2 on C5 equatorial; C7 on N6 axial; C11 on C10 equatorial; S16 on C15 axial; C17 on C15 equatorial | 0.000
- 2: C1-C2-C5-N6 141°; C5-N6-C7-C8 -139°; N6-C10-C11-O12 79°; C10-C11-O12-H36 -123°; C14-C15-S16-H41 -21°; C2 on C5 equatorial; C7 on N6 axial; C11 on C10 equatorial; S16 on C15 axial; C17 on C15 equatorial | 0.036
- 3: C1-C2-C5-N6 -78°; C5-N6-C7-C8 127°; N6-C10-C11-O12 -161°; C10-C11-O12-H36 80°; C14-C15-S16-H41 -174°; C2 on C5 axial; C7 on N6 equatorial; C11 on C10 axial; S16 on C15 equatorial; C17 on C15 axial | 0.070
- 4: C1-C2-C5-N6 41°; C5-N6-C7-C8 127°; N6-C10-C11-O12 -39°; C10-C11-O12-H36 -59°; C14-C15-S16-H41 -60°; C2 on C5 axial; C7 on N6 equatorial; C11 on C10 axial; S16 on C15 equatorial; C17 on C15 axial | 0.100
- 5: C1-C2-C5-N6 42°; C5-N6-C7-C8 128°; N6-C10-C11-O12 -162°; C10-C11-O12-H36 -85°; C14-C15-S16-H41 -39° | 0.125

CC(C)(C)[C@H]1N(CC#N)[C@@H](CO)CC[C@@]1(S)C(C)(C)Cl

- 1: C1-C2-C5-N6 -67°; C5-N6-C7-C8 133°; N6-C10-C11-O12 68°; C10-C11-O12-H36 -94°; C14-C15-S16-H41 174°; hydrogen bond O12-H···N9 2.26 Å | 0.000
- 2: C1-C2-C5-N6 -69°; C5-N6-C7-C8 133°; N6-C10-C11-O12 -72°; C10-C11-O12-H36 138°; C14-C15-S16-H41 175° | 0.071
- 3: C1-C2-C5-N6 -62°; C5-N6-C7-C8 -110°; N6-C10-C11-O12 -178°; C10-C11-O12-H36 73°; C14-C15-S16-H41 34° | 0.083
- 4: C1-C2-C5-N6 -64°; C5-N6-C7-C8 -129°; N6-C10-C11-O12 78°; C10-C11-O12-H36 -130°; C14-C15-S16-H41 31°; C2 on C5 equatorial; C7 on N6 axial; C11 on C10 equatorial; S16 on C15 equatorial; C17 on C15 axial | 0.117
- 5: C1-C2-C5-N6 -58°; C5-N6-C7-C8 129°; N6-C10-C11-O12 -179°; C10-C11-O12-H36 74°; C14-C15-S16-H41 52° | 0.189

CSC[C@](N)(O)c1ccc(C#N)cc1

- 1: C1-S2-C3-C4 87°; S2-C3-C4-N5 171°; C3-C4-N5-H20 -66°; C3-C4-O6-H22 -42°; C3-C4-C7-C8 -65° | 0.000
- 2: C1-S2-C3-C4 100°; S2-C3-C4-N5 68°; C3-C4-N5-H20 -57°; C3-C4-O6-H22 59°; C3-C4-C7-C8 -80° | 0.019
- 3: C1-S2-C3-C4 -93°; S2-C3-C4-N5 -64°; C3-C4-N5-H20 168°; C3-C4-O6-H22 78°; C3-C4-C7-C8 -95° | 0.075
- 4: C1-S2-C3-C4 -85°; S2-C3-C4-N5 70°; C3-C4-N5-H20 -177°; C3-C4-O6-H22 50°; C3-C4-C7-C8 -65° | 0.097